# Bond strengths, computed (gas phase, 298.15 K, ±2 kJ/mol)

## CC(=O)Nc1cccnc1[N+](=O)[O-]

| bond | radicals formed | bond dissociation enthalpy (kJ/mol) |
| --- | --- | --- |
| C-N | CC(=O)Nc1[c]nccc1 + O=[N+][O-] | 274.5 |
| C-N | C[C]=O + [NH]c1cccnc1[N+](=O)[O-] | 366.9 |
| C-C | [CH3] + O=[C]Nc1cccnc1[N+](=O)[O-] | 375.9 |
| C-H | [CH2]C(=O)Nc1cccnc1[N+](=O)[O-] + [H] | 409.7 |
| N-H | CC(=O)[N]c1cccnc1[N+](=O)[O-] + [H] | 430.9 |
| C-H | CC(=O)Nc1cc[c]nc1[N+](=O)[O-] + [H] | 457.2 |
| C-H | CC(=O)Nc1[c]ccnc1[N+](=O)[O-] + [H] | 470.1 |
| C-N | CC([NH])=O + O=[N+]([O-])c1[c]cccn1 | 472.6 |
| C-H | CC(=O)Nc1c[c]cnc1[N+](=O)[O-] + [H] | 476.3 |

## NC(=O)c1cc(Cl)ccc1C1CC1

| bond | radicals formed | bond dissociation enthalpy (kJ/mol) |
| --- | --- | --- |
| C-Cl | NC(=O)c1c[c]ccc1C1CC1 + [Cl] | 405.9 |
| C-H | NC(=O)c1cc(Cl)ccc1[C]1CC1 + [H] | 406.0 |
| C-N | [NH2] + O=[C]c1cc(Cl)ccc1C1CC1 | 408.8 |
| C-C | N[C]=O + Clc1c[c]c(C2CC2)cc1 | 408.9 |
| C-H | NC(=O)c1cc(Cl)ccc1C1[CH]C1 + [H] | 452.7 |
| C-C | NC(=O)c1[c]ccc(Cl)c1 + [CH]1CC1 | 459.0 |
| N-H | [NH]C(=O)c1cc(Cl)ccc1C1CC1 + [H] | 464.1 |
| C-H | NC(=O)c1cc(Cl)c[c]c1C1CC1 + [H] | 468.9 |
| C-H | NC(=O)c1[c]c(Cl)ccc1C1CC1 + [H] | 474.0 |
| C-H | NC(=O)c1cc(Cl)[c]cc1C1CC1 + [H] | 478.6 |

## ON=Cc1ccc(B(O)O)c(Cl)c1

| bond | radicals formed | bond dissociation enthalpy (kJ/mol) |
| --- | --- | --- |
| N-O | [OH] + [N]=Cc1ccc(B(O)O)c(Cl)c1 | 256.0 |
| O-H | [O]N=Cc1ccc(B(O)O)c(Cl)c1 + [H] | 339.0 |
| C-Cl | ON=Cc1c[c]c(B(O)O)cc1 + [Cl] | 400.7 |
| C-H | ON=[C]c1ccc(B(O)O)c(Cl)c1 + [H] | 439.5 |
| C-C | [CH]=NO + OB(O)c1cc[c]cc1Cl | 459.9 |
| C-H | ON=Cc1[c]cc(B(O)O)c(Cl)c1 + [H] | 472.9 |
| C-H | ON=Cc1c[c]c(B(O)O)c(Cl)c1 + [H] | 473.6 |
| C-H | ON=Cc1[c]c(Cl)c(B(O)O)cc1 + [H] | 474.9 |
| O-H | [O]B(O)c1ccc(C=NO)cc1Cl + [H] | 486.3 |
| C-B | ON=Cc1cc[c]c(Cl)c1 + O[B]O | 496.8 |
| B-O | O[B]c1ccc(C=NO)cc1Cl + [OH] | 626.7 |

## C=CC(OC(=O)CC1CO1)c1ccco1

| bond | radicals formed | bond dissociation enthalpy (kJ/mol) |
| --- | --- | --- |
| C-O | C=C[CH]c1ccco1 + [O]C(=O)CC1CO1 | 270.4 |
| C-H | C=C[C](OC(=O)CC1CO1)c1ccco1 + [H] | 323.5 |
| C-C | [CH]=C + O=C(CC1CO1)O[CH]c1ccco1 | 362.9 |
| C-C | C=CC(O[C]=O)c1ccco1 + [CH2]C1CO1 | 377.7 |
| C-C | [CH2]C(=O)OC(C=C)c1ccco1 + [CH]1CO1 | 386.0 |
| C-H | C=CC(OC(=O)[CH]C1CO1)c1ccco1 + [H] | 389.5 |
| C-C | C=C[CH]OC(=O)CC1CO1 + [c]1ccco1 | 397.2 |
| C-O | C=CC([O])c1ccco1 + O=[C]CC1CO1 | 425.4 |
| C-H | C=CC(OC(=O)C[C]1CO1)c1ccco1 + [H] | 434.9 |
| C-H | C=CC(OC(=O)CC1[CH]O1)c1ccco1 + [H] | 435.8 |
| C-H | C=[C]C(OC(=O)CC1CO1)c1ccco1 + [H] | 459.0 |
| C-H | [CH]=CC(OC(=O)CC1CO1)c1ccco1 + [H] | 470.2 |
| C-H | C=CC(OC(=O)CC1CO1)c1cc[c]o1 + [H] | 500.8 |
| C-H | C=CC(OC(=O)CC1CO1)c1c[c]co1 + [H] | 502.0 |
| C-H | C=CC(OC(=O)CC1CO1)c1[c]cco1 + [H] | 503.6 |